Enthalpies of isomers (computed, isolated molecules, 298.15 K)

C10H13ClNOP (±1 kJ/mol)

isomer	enthalpy above the lowest of these (kJ/mol)
CP(C)C/C(=N\O)c1ccc(Cl)cc1	0
CP(C)C/C(=N/O)c1ccc(Cl)cc1	12

C6H8BrFO (±0.8 kJ/mol)

isomer	enthalpy above the lowest of these (kJ/mol)
C=C[C@H](CF)O/C=C\Br	0
C=C[C@H](CF)O/C=C/Br	4

C17H29F2NS2 (±1.3 kJ/mol)

isomer	enthalpy above the lowest of these (kJ/mol)
CS[C@]1(N(C)C)C[C@H]2[C@H](F)CC[C@H]3C[C@@H](F)CCCC[C@@]32S1	0
CS[C@]1(N(C)C)C[C@H]2[C@@H](F)CC[C@H]3C[C@H](F)CCCC[C@]32S1	6
CS[C@]1(N(C)C)C[C@H]2[C@@H](F)CC[C@H]3C[C@@H](F)CCCC[C@]32S1	10
CS[C@]1(N(C)C)C[C@H]2[C@H](F)CC[C@@H]3C[C@H](F)CCCC[C@]32S1	34

C22H35NO (±4 kJ/mol)

isomer	enthalpy above the lowest of these (kJ/mol)
CC(C)[C@H]1C[C@H](CCCc2ccccc2)[C@@H](C(N)=O)[C@@H](C(C)C)C1	0
C=C[C@H]1CCCC[C@](C)(CCCc2cccc(O)c2)C[C@@H]1N(C)C	233

C11H9FO3 (±1 kJ/mol)

isomer	enthalpy above the lowest of these (kJ/mol)
O=C(O)CC(=O)/C=C/c1ccc(F)cc1	0
O=C(O)CC(=O)/C=C\c1ccc(F)cc1	17

C18H15NS (±4 kJ/mol)

isomer	enthalpy above the lowest of these (kJ/mol)
c1cc2c(c(Cc3ccc4cccnc4c3)c1)SCC2	0
CC#Cc1cc(CCc2ccc3ccccc3c2)ns1	165

C12H15NO2 (±3 kJ/mol)

isomer	enthalpy above the lowest of these (kJ/mol)
CO/C(Cc1ccc(C)cc1)=N/CC=O	0
CCCC(=O)O/N=C/c1ccc(C)cc1	30
CCCC(=O)O/N=C/Cc1ccccc1	50
C=CC/N=C(\COc1ccccc1)OC	94
CO/C(Cc1ccccc1)=N/C[C@H]1CO1	98

C4H11NOS (±1.4 kJ/mol)

isomer	enthalpy above the lowest of these (kJ/mol)
NC[C@H](S)CCO	0
NCCSCCO	13
CSCNCCO	33
C[C@H](N)C[S@@](C)=O	42